# Vibrations, calculated (gas phase, harmonic)

## C=C[C@H]1CCCC[C@@](C)(CCCc2cccc(O)c2)C[C@H]1N(C)C, C22H35NO

Vibrational wavenumbers, cm⁻¹: 18, 42, 48, 52, 60, 70, 85, 111, 121, 160, 168, 186, 212, 219, 230, 234, 241, 258, 267, 271, 285, 291, 313, 318, 334, 346, 361, 366, 376, 400, 411, 426, 438, 444, 466, 472, 506, 523, 532, 539, 575, 611, 636, 688, 709, 729, 742, 786, 792, 803, 820, 849, 854, 859, 873, 898, 901, 912, 930, 939, 948, 957, 982, 986, 987, 1013, 1016, 1026, 1029, 1040, 1053, 1062, 1073, 1076, 1083, 1099, 1106, 1120, 1127, 1136, 1154, 1172, 1177, 1185, 1187, 1189, 1200, 1202, 1213, 1226, 1237, 1247, 1280, 1294, 1300, 1303, 1311, 1316, 1322, 1334, 1342, 1346, 1353, 1356, 1362, 1369, 1372, 1382, 1394, 1396, 1400, 1408, 1414, 1422, 1445, 1463, 1471, 1476, 1486, 1487, 1488, 1489, 1490, 1496, 1497, 1500, 1502, 1505, 1512, 1514, 1523, 1525, 1541, 1648, 1658, 1688, 2935, 2949, 3014, 3016, 3018, 3024, 3024, 3033, 3033, 3036, 3040, 3048, 3055, 3056, 3061, 3064, 3069, 3070, 3078, 3081, 3086, 3087, 3094, 3103, 3109, 3115, 3124, 3139, 3140, 3161, 3177, 3193, 3210, 3229, 3833
Zero-point energy: 1400 kJ/mol
Entropy at 298.15 K (vibrations below 60 cm^-1 counted as 60): 682.9 J/(mol K)
Rotational constants (GHz): 0.287, 0.214, 0.175

## C=C[C@H]1CCCC[C@](CN)(C(N)=O)C1, C11H20N2O

Vibrational wavenumbers, cm⁻¹: 41, 71, 80, 114, 144, 176, 218, 222, 263, 275, 279, 301, 316, 348, 372, 373, 405, 455, 466, 494, 557, 586, 600, 663, 712, 742, 786, 808, 818, 850, 872, 883, 925, 929, 939, 974, 994, 1010, 1042, 1047, 1062, 1078, 1104, 1108, 1124, 1139, 1168, 1174, 1229, 1232, 1254, 1265, 1303, 1309, 1319, 1329, 1339, 1349, 1369, 1379, 1392, 1399, 1407, 1423, 1428, 1456, 1477, 1491, 1493, 1502, 1509, 1513, 1622, 1660, 1689, 1739, 3011, 3011, 3016, 3019, 3026, 3037, 3042, 3062, 3065, 3072, 3075, 3080, 3086, 3143, 3155, 3237, 3482, 3510, 3591, 3689
Zero-point energy: 804 kJ/mol
Entropy at 298.15 K (vibrations below 60 cm^-1 counted as 60): 491.1 J/(mol K)
Rotational constants (GHz): 0.992, 0.515, 0.411